**Geometry and vibrations, computed (isolated molecules, Å, at the energy minimum)**

C#C[C@H](O)C(=O)OCOC, C6H8O4:

Harmonic vibrations (cm^-1): 35, 51, 88, 113, 136, 198, 217, 226, 320, 360, 379, 413, 431, 560, 602, 654, 677, 682, 786, 908, 938, 966, 1002, 1125, 1137, 1182, 1195, 1245, 1258, 1311, 1342, 1351, 1435, 1456, 1483, 1500, 1515, 1521, 1796, 2177, 3032, 3074, 3075, 3104, 3160, 3176, 3463, 3752
Zero-point energy: 86.6 kcal/mol
Entropy at 298.15 K (vibrations below 60 cm^-1 counted as 60): 434.2 J/(mol K)
Rotational constants (GHz): 2.623, 0.767, 0.650

18
C#C[C@H](O)C(=O)OCOC
C -2.644 -0.554 2.628
C -2.142 -0.828 1.568
C -1.519 -1.168 0.281
O -1.383 -2.549 0.091
C -0.145 -0.505 0.210
O 0.873 -1.144 0.282
O -0.241 0.815 0.073
C 0.991 1.576 0.069
O 1.347 1.948 -1.201
C 1.903 0.895 -1.979
H -3.097 -0.317 3.558
H -2.132 -0.764 -0.525
H -0.472 -2.765 0.329
H 1.757 0.974 0.558
H 0.758 2.478 0.621
H 2.708 0.397 -1.436
H 2.291 1.352 -2.882
H 1.144 0.158 -2.244

CS(=O)(=O)C/C(O)=C/c1ccc([N+](=O)[O-])cc1, C10H11NO5S:

Harmonic vibrations (cm^-1): 24, 32, 53, 61, 70, 98, 167, 187, 199, 210, 254, 288, 300, 339, 347, 375, 413, 419, 466, 490, 518, 530, 564, 618, 639, 649, 704, 713, 718, 766, 801, 829, 846, 856, 876, 885, 919, 933, 977, 986, 991, 1004, 1034, 1128, 1134, 1140, 1170, 1205, 1207, 1237, 1272, 1335, 1345, 1356, 1371, 1384, 1408, 1421, 1437, 1455, 1459, 1463, 1535, 1579, 1645, 1647, 1731, 3051, 3061, 3144, 3169, 3175, 3180, 3185, 3230, 3235, 3251, 3616
Zero-point energy: 130.8 kcal/mol
Entropy at 298.15 K (vibrations below 60 cm^-1 counted as 60): 536.5 J/(mol K)
Rotational constants (GHz): 1.547, 0.142, 0.136

28
CS(=O)(=O)C/C(O)=C/c1ccc([N+](=O)[O-])cc1
C -2.358 -2.019 2.247
S -1.606 -1.042 3.507
O -2.572 -0.762 4.521
O -0.354 -1.668 3.865
C -1.173 0.484 2.692
C -0.204 0.294 1.564
O 0.962 -0.320 1.868
C -0.481 0.756 0.331
C 0.336 0.689 -0.878
C -0.224 1.187 -2.064
C 0.475 1.166 -3.259
C 1.757 0.638 -3.262
N 2.511 0.614 -4.519
O 1.969 1.075 -5.514
O 3.636 0.136 -4.497
C 2.347 0.137 -2.113
C 1.637 0.164 -0.922
H -3.283 -1.542 1.934
H -2.564 -2.982 2.708
H -1.664 -2.131 1.418
H -0.733 1.071 3.503
H -2.091 0.962 2.361
H 0.845 -0.828 2.688
H -1.434 1.255 0.222
H -1.224 1.598 -2.045
H 0.050 1.548 -4.174
H 3.348 -0.261 -2.159
H 2.091 -0.219 -0.024

CC(C)[C@H]1CCC[C@H]2SCCC[C@]21Cl, C12H21ClS:

Harmonic vibrations (cm^-1): 80, 83, 148, 152, 172, 197, 210, 239, 248, 268, 284, 306, 329, 331, 362, 374, 392, 431, 440, 468, 509, 556, 612, 656, 697, 762, 798, 828, 856, 870, 893, 923, 939, 944, 950, 972, 978, 1002, 1020, 1055, 1076, 1081, 1092, 1115, 1130, 1148, 1162, 1183, 1208, 1211, 1229, 1233, 1279, 1295, 1302, 1323, 1325, 1335, 1347, 1366, 1375, 1384, 1390, 1392, 1396, 1402, 1408, 1424, 1472, 1480, 1488, 1489, 1496, 1497, 1503, 1509, 1515, 1520, 3007, 3023, 3024, 3028, 3034, 3036, 3037, 3040, 3043, 3050, 3056, 3076, 3083, 3093, 3096, 3097, 3102, 3108, 3109, 3112, 3123
Zero-point energy: 196.3 kcal/mol
Entropy at 298.15 K (vibrations below 60 cm^-1 counted as 60): 483.8 J/(mol K)
Rotational constants (GHz): 0.840, 0.436, 0.381

35
CC(C)[C@H]1CCC[C@H]2SCCC[C@]21Cl
C -2.259 1.725 1.956
C -1.186 1.602 0.877
C -1.707 2.214 -0.424
C -0.735 0.126 0.765
C -1.587 -0.670 -0.227
C -1.248 -2.150 -0.196
C 0.231 -2.355 -0.488
C 1.106 -1.579 0.497
S 2.865 -1.942 0.244
C 3.140 -0.975 -1.255
C 2.756 0.481 -1.057
C 1.275 0.658 -0.741
C 0.778 -0.072 0.506
Cl 1.637 0.646 1.938
H -2.604 2.755 2.047
H -3.126 1.106 1.712
H -1.876 1.406 2.925
H -0.325 2.186 1.207
H -2.647 1.753 -0.728
H -1.005 2.117 -1.250
H -1.899 3.276 -0.274
H -0.899 -0.328 1.749
H -2.640 -0.517 0.017
H -1.447 -0.289 -1.241
H -1.483 -2.560 0.791
H -1.852 -2.696 -0.922
H 0.447 -2.037 -1.511
H 0.502 -3.408 -0.423
H 0.907 -1.954 1.504
H 4.204 -1.074 -1.468
H 2.594 -1.415 -2.092
H 2.982 1.039 -1.968
H 3.357 0.905 -0.252
H 0.684 0.304 -1.592
H 1.059 1.719 -0.624

CC(C)[C@H]1CCC[C@@H]2SCCC[C@]21Cl, C12H21ClS:

Harmonic vibrations (cm^-1): 74, 94, 140, 155, 180, 199, 213, 239, 268, 292, 298, 304, 323, 359, 362, 393, 407, 450, 459, 478, 513, 558, 588, 646, 704, 773, 800, 838, 872, 876, 890, 900, 927, 931, 943, 967, 971, 1011, 1041, 1059, 1070, 1076, 1091, 1105, 1136, 1150, 1164, 1184, 1192, 1207, 1214, 1242, 1262, 1292, 1305, 1314, 1322, 1333, 1350, 1357, 1373, 1381, 1382, 1390, 1393, 1401, 1408, 1427, 1470, 1483, 1489, 1491, 1493, 1501, 1504, 1511, 1518, 1527, 3006, 3019, 3028, 3030, 3032, 3033, 3035, 3039, 3041, 3046, 3063, 3082, 3091, 3096, 3096, 3100, 3104, 3108, 3110, 3139, 3156
Zero-point energy: 196.5 kcal/mol
Entropy at 298.15 K (vibrations below 60 cm^-1 counted as 60): 480.1 J/(mol K)
Rotational constants (GHz): 0.771, 0.458, 0.400

35
CC(C)[C@H]1CCC[C@@H]2SCCC[C@]21Cl
C -1.111 2.791 0.420
C -0.230 1.583 0.743
C 0.285 1.789 2.171
C -0.957 0.211 0.596
C -2.178 0.246 -0.334
C -1.804 0.359 -1.808
C -0.906 -0.798 -2.220
C 0.326 -0.861 -1.327
S 1.378 -2.196 -1.947
C 2.718 -2.078 -0.747
C 2.202 -2.181 0.677
C 1.253 -1.039 1.022
C -0.013 -0.954 0.171
Cl -0.935 -2.493 0.478
H -1.471 2.800 -0.605
H -1.976 2.827 1.084
H -0.538 3.705 0.580
H 0.623 1.612 0.058
H 0.940 0.996 2.516
H 0.829 2.731 2.246
H -0.562 1.841 2.858
H -1.321 -0.056 1.593
H -2.744 -0.674 -0.191
H -2.837 1.062 -0.042
H -2.706 0.369 -2.420
H -1.281 1.298 -2.001
H -1.448 -1.742 -2.142
H -0.584 -0.690 -3.257
H 0.889 0.072 -1.445
H 3.257 -1.139 -0.898
H 3.398 -2.895 -0.983
H 1.702 -3.139 0.816
H 3.047 -2.144 1.368
H 1.795 -0.097 0.901
H 0.956 -1.115 2.069

C=CCNC(=O)[C@H](N)c1ccc(N)cc1, C11H15N3O:

Harmonic vibrations (cm^-1): 20, 40, 42, 76, 90, 130, 166, 213, 229, 272, 275, 311, 334, 344, 365, 406, 417, 467, 516, 548, 574, 587, 622, 627, 650, 695, 713, 744, 819, 833, 839, 860, 866, 909, 936, 947, 962, 979, 1016, 1033, 1040, 1060, 1087, 1108, 1138, 1146, 1177, 1200, 1228, 1273, 1306, 1310, 1319, 1327, 1352, 1356, 1380, 1402, 1450, 1471, 1474, 1555, 1566, 1633, 1653, 1658, 1675, 1696, 1750, 3034, 3047, 3095, 3146, 3158, 3171, 3174, 3193, 3196, 3241, 3502, 3569, 3588, 3604, 3672
Zero-point energy: 158.2 kcal/mol
Entropy at 298.15 K (vibrations below 60 cm^-1 counted as 60): 509.3 J/(mol K)
Rotational constants (GHz): 0.919, 0.395, 0.342

30
C=CCNC(=O)[C@H](N)c1ccc(N)cc1
C 2.705 -0.585 -0.552
C 3.458 0.286 0.115
C 2.960 1.236 1.168
N 1.584 1.034 1.543
C 0.574 1.710 0.953
O 0.725 2.633 0.171
C -0.826 1.198 1.307
N -0.823 0.525 2.604
C -1.255 0.250 0.209
C -1.719 0.765 -1.001
C -2.069 -0.074 -2.047
C -1.963 -1.461 -1.911
N -2.260 -2.305 -2.983
C -1.494 -1.979 -0.704
C -1.142 -1.132 0.340
H 1.640 -0.669 -0.375
H 3.137 -1.226 -1.306
H 4.518 0.356 -0.100
H 3.585 1.154 2.059
H 3.046 2.260 0.803
H 1.316 0.254 2.122
H -1.469 2.080 1.272
H -0.705 1.203 3.346
H -1.713 0.068 2.754
H -1.789 1.837 -1.127
H -2.422 0.345 -2.980
H -2.523 -3.238 -2.714
H -2.912 -1.919 -3.645
H -1.395 -3.050 -0.586
H -0.769 -1.555 1.262

CSc1cc(CCO)[nH]n1, C6H10N2OS:

Harmonic vibrations (cm^-1): 46, 49, 117, 131, 171, 186, 236, 254, 281, 356, 379, 467, 500, 572, 667, 688, 714, 744, 788, 875, 953, 976, 984, 998, 1045, 1067, 1101, 1129, 1169, 1190, 1257, 1289, 1311, 1357, 1367, 1416, 1423, 1455, 1465, 1472, 1486, 1500, 1528, 1610, 3022, 3046, 3060, 3071, 3109, 3157, 3159, 3264, 3666, 3859
Zero-point energy: 101.8 kcal/mol
Entropy at 298.15 K (vibrations below 60 cm^-1 counted as 60): 430.2 J/(mol K)
Rotational constants (GHz): 3.606, 0.523, 0.471

20
CSc1cc(CCO)[nH]n1
C -0.736 3.834 1.249
S -1.208 2.349 2.147
C -0.715 1.138 0.988
C -0.863 -0.259 1.144
C -0.337 -0.796 -0.011
C -0.203 -2.210 -0.469
C 1.197 -2.558 -0.937
O 1.453 -1.807 -2.124
N 0.070 0.251 -0.760
N -0.141 1.448 -0.169
H -1.275 3.895 0.309
H 0.333 3.838 1.056
H -1.004 4.670 1.890
H -1.296 -0.790 1.973
H -0.474 -2.867 0.356
H -0.897 -2.411 -1.288
H 1.260 -3.628 -1.147
H 1.924 -2.307 -0.161
H 2.350 -1.985 -2.411
H 0.562 0.193 -1.634